Deprotonation enthalpies of CS(=O)(=O)C=CC=C=O (computed, isolated molecules, 298.15 K, from a machine-learned potential, ±2 kJ/mol)

| ion formed | atom | deprotonation enthalpy (kJ/mol) |
| --- | --- | --- |
| [CH2-]S(=O)(=O)C=CC=C=O | C | 1513.2 |